Computed electron affinities of radicals (isolated molecules, 298.15 K, ±3 kJ/mol)

radical: anion, electron affinity (kJ/mol)
CC(C)c1ccc2cccc(C([O])=O)c2c1: CC(C)c1ccc2cccc(C(=O)[O-])c2c1, 350.3